Relaxed molecules: calculated positions (pm); atoms in no particular order

atom x y z
O1 64.7 -49.5 -249.7
S2 80.5 -66.4 -103.5
C3 -171.2 23.6 -111.1
H4 126.5 165.6 -89.0
C5 -6.2 -93.1 199.4
H6 -151.9 28.8 -217.3
H7 -268.8 51.0 -73.2
C8 173.4 77.0 -46.7
H9 -28.0 -100.8 304.9
H10 173.3 80.5 62.0
H11 86.4 -136.8 164.7
C12 -75.5 -18.2 -27.8
H13 -185.2 6.4 155.8
C14 -92.6 -33.7 116.2
H15 274.6 65.4 -84.6

Bonds of each atom but hydrogen, with their lengths:
O1: S2 148.0
S2: O1 148.0, C8 180.1, C12 180.0
C3: H6 108.1, H7 108.2, C12 133.6
C5: H9 108.0, H11 108.1, C14 133.8
C8: S2 180.1, H4 108.8, H10 108.8, H15 108.7
C12: S2 180.0, C3 133.6, C14 145.8
C14: C5 133.8, C12 145.8, H13 108.4

Double bonds: O1=S2, C3=C12, C5=C14

SMILES: C=CC(=C)[S@](C)=O

Atoms in the order of the SMILES: C5, C14, C12, C3, S2, C8, O1

---

atom x y z
C1 -44.4 157.0 -11.5
H2 194.0 -341.3 -50.7
H3 142.0 208.4 180.8
O4 -289.9 72.6 -105.6
H5 56.1 186.4 -41.3
N6 -70.2 24.5 -69.3
H7 31.7 182.1 326.8
C8 121.7 -144.2 -57.6
C9 -197.7 -5.4 -109.3
C10 28.5 -68.3 -64.7
O11 -208.1 -131.6 -154.2
H12 300.4 -227.7 -133.8
C13 -57.0 155.7 137.6
H14 -300.3 -141.6 -180.2
C15 44.2 183.3 219.5
H16 288.2 -225.3 42.4
H17 -116.8 224.6 -56.2
C18 232.2 -239.3 -49.8
H19 -154.6 130.1 177.0

Bonds of each atom but hydrogen, with their lengths:
C1: H5 108.9, N6 146.8, C13 149.6, H17 108.7
O4: C9 120.8
N6: C1 146.8, C9 136.9, C10 135.6
C8: C10 120.4, C18 146.0
C9: O4 120.8, N6 136.9, O11 134.4
C10: N6 135.6, C8 120.4
O11: C9 134.4, H14 96.3
C13: C1 149.6, C15 133.1, H19 108.3
C15: H3 108.1, H7 108.0, C13 133.1
C18: H2 108.9, C8 146.0, H12 108.8, H16 108.8

Double bonds: O4=C9, C13=C15
Triple bond: C8#C10

SMILES: C=CCN(C#CC)C(=O)O

Atoms in the order of the SMILES: C15, C13, C1, N6, C10, C8, C18, C9, O4, O11